**Enthalpies of isomers (computed, isolated molecules, 298.15 K)**

**C7H14O4 (±0.5 kcal/mol)**

| isomer | relative enthalpy (kcal/mol) |
| --- | --- |
| COCCC(=O)[C@@H](O)CCO | 33.0 |
| COC[C@@H](O)[C@@H](O)CC(C)=O | 26.3 |
| CC(C)C[C@@H](O)[C@H](O)C(=O)O | 0.0 |

**C7H12O (±0.4 kcal/mol)**

| isomer | relative enthalpy (kcal/mol) |
| --- | --- |
| C1CCC([C@@H]2CO2)C1 | 29.6 |
| CC(=O)C1CCCC1 (acetylcyclopentane) | 0.0 |

**C9H7FN2O3 (±0.2 kcal/mol)**

| isomer | relative enthalpy (kcal/mol) |
| --- | --- |
| O=C1N[C@@H](c2ccc([N+](=O)[O-])cc2)[C@H]1F | 0.4 |
| O=C1N[C@@H](c2ccc([N+](=O)[O-])cc2)[C@@H]1F | 0.0 |

**C5H8N2O2 (±0.4 kcal/mol)**

| isomer | relative enthalpy (kcal/mol) |
| --- | --- |
| C#CCOC(=O)NCN | 13.5 |
| COCOC(=N)CC#N | 6.6 |
| N#CCOC(=N)CCO | 1.5 |
| N#CCC(=N)OCCO | 0.0 |

**C4H7NO3 (±0.18 kcal/mol)**

| isomer | relative enthalpy (kcal/mol) |
| --- | --- |
| CC(=O)OC/C=N\O | 0.2 |
| CC(=O)OC/C=N/O | 0.0 |

**C11H12N2O3 (±0.3 kcal/mol)**

| isomer | relative enthalpy (kcal/mol) |
| --- | --- |
| C/N=C(/CC(C)=O)c1ccc([N+](=O)[O-])cc1 | 0.5 |
| C/N=C(\CC(C)=O)c1ccc([N+](=O)[O-])cc1 | 0.0 |

**C17H23NO3S (±0.3 kcal/mol)**

| isomer | relative enthalpy (kcal/mol) |
| --- | --- |
| O=S(=O)(Nc1ccc2c(c1)C[C@@H]1CC[C@H]1C2)[C@@H]1CCCCO1 | 8.2 |
| O=S(=O)(Nc1ccc2c(c1)C[C@@H]1CC[C@H]1C2)[C@H]1CCCCO1 | 5.5 |
| O=S(=O)(Nc1ccc2c(c1)C[C@@H]1CC[C@@H]1C2)[C@@H]1CCCCO1 | 0.3 |
| O=S(=O)(Nc1ccc2c(c1)C[C@@H]1CC[C@@H]1C2)[C@H]1CCCCO1 | 0.0 |

**C5H6N2OS (±0.19 kcal/mol)**

| isomer | relative enthalpy (kcal/mol) |
| --- | --- |
| Cc1scnc1/C=N\O | 1.8 |
| Cc1scnc1/C=N/O | 0.0 |